# Conformers of COc1cccnc1CF, calculated (isolated molecules, atoms numbered as in the SMILES, hydrogens last, ±0.4 kJ/mol)

conformer,shape,ΔE (kJ/mol)
1,C1-O2-C3-C4 1°; N7-C8-C9-F10 -106°,0.0
2,C1-O2-C3-C4 0°; N7-C8-C9-F10 0°,7.1
3,C1-O2-C3-C4 -76°; N7-C8-C9-F10 112°,7.2
4,C1-O2-C3-C4 1°; N7-C8-C9-F10 -13°,7.4